Calculated interaction energies of N[C@@H](O)CF and acetaldehyde, CC=O, H···O (isolated molecules, molecules kept rigid in the shapes that they have in contact, zero with the same shapes far apart, ±0.1 kcal/mol)

distance (Å)	energy (kcal/mol)
1.56	-1.5
1.76	-5.2
1.96	-6.0
2.16	-5.6
2.36	-4.8
2.66	-3.6
2.96	-2.7
3.46	-1.6
3.96	-1.0
4.96	-0.4
5.96	-0.2
7.96	-0.1